## Calculated bonds broken and formed (isolated molecules, 298.15 K, bond dissociation enthalpies in kcal/mol, machine-learned potential, ±0.6 kcal/mol)

C=CCC(O)CCc1ccccc1 + O (water) → OO (hydrogen peroxide) + C=CCCCCc1ccccc1; broken O-C in C=CCC(O)CCc1ccccc1 98.2, O-H in O (water) 118.6; formed O-O in OO (hydrogen peroxide) 50.1, C-H in C=CCCCCc1ccccc1 99.3; ΔH 216.8 - 149.4 = 67.4 kcal/mol

C=CCC(O)CNC(C)=O + S (hydrogen sulfide) → CC(=O)NS + C=CCC(C)O; broken N-C in C=CCC(O)CNC(C)=O 98.6, S-H in S (hydrogen sulfide) 90.9; formed N-S in CC(=O)NS 72.6, C-H in C=CCC(C)O 102.8; ΔH 189.5 - 175.4 = 14.1 kcal/mol